Conformers, computed (gas phase, atoms numbered as in the SMILES, hydrogens last, ±0.1 kcal/mol)

COO[C@H]1CCC[C@H](C(N)=O)C1:

conformer	shape	energy above the lowest (kcal/mol)
1	C1-O2-O3-C4 -117°; O2-O3-C4-C5 175°; C7-C8-C9-N10 132°; C8-C9-N10-H24 174°; O3 on C4 axial; C9 on C8 equatorial	0.00
2	C1-O2-O3-C4 -143°; O2-O3-C4-C5 70°; C7-C8-C9-N10 113°; C8-C9-N10-H24 179°; O3 on C4 axial; C9 on C8 equatorial	0.36
3	C1-O2-O3-C4 127°; O2-O3-C4-C5 168°; C7-C8-C9-N10 -13°; C8-C9-N10-H24 9°; O3 on C4 axial; C9 on C8 equatorial	0.98
4	C1-O2-O3-C4 -128°; O2-O3-C4-C5 175°; C7-C8-C9-N10 -68°; C8-C9-N10-H24 172°; O3 on C4 axial; C9 on C8 equatorial	2.60
5	C1-O2-O3-C4 -163°; O2-O3-C4-C5 -66°; C7-C8-C9-N10 106°; C8-C9-N10-H24 2°; O3 on C4 axial; C9 on C8 equatorial	3.36

C[C@](N)(c1cccc2conc12)[Si](C)(C)C:

conformer	shape	energy above the lowest (kcal/mol)
1	C1-C2-N3-H20 -56°; C1-C2-C4-C5 -22°; C1-C2-Si13-C14 -169°; hydrogen bond N3-H···N11 2.15 Å	0.00
2	C1-C2-N3-H20 -178°; C1-C2-C4-C5 -23°; C1-C2-Si13-C14 65°; hydrogen bond N3-H···N11 2.12 Å	1.40
3	C1-C2-N3-H20 164°; C1-C2-C4-C5 130°; C1-C2-Si13-C14 60°	2.00
4	C1-C2-N3-H20 -63°; C1-C2-C4-C5 -104°; C1-C2-Si13-C14 -70°; hydrogen bond N3-H···N11 2.13 Å	3.55
5	C1-C2-N3-H20 -82°; C1-C2-C4-C5 -32°; C1-C2-Si13-C14 173°	4.59

CC(=O)[C@H]1CC[C@H](c2ccc(F)cc2)C1:

conformer	shape	energy above the lowest (kcal/mol)
1	C1-C2-C4-C5 77°; C6-C7-C8-C9 -58°	0.00
2	C1-C2-C4-C5 156°; C6-C7-C8-C9 -59°	0.00
3	C1-C2-C4-C5 158°; C6-C7-C8-C9 126°	0.04
4	C1-C2-C4-C5 83°; C6-C7-C8-C9 127°	0.74